## Conformers (calculated, gas phase, atoms numbered as in the SMILES, hydrogens last, from a machine-learned potential, ±0.4 kJ/mol)

### N#C[C@@H]1CCOC[C@@H](C(F)(F)F)C1

conformer: shape; ΔE (kJ/mol)
- 1: C7-C8-C9-F10 -171°; 0.00
- 2: C7-C8-C9-F10 -51°; 5.08
- 3: C7-C8-C9-F10 58°; 9.56
- 4: C7-C8-C9-F10 -166°; 9.78
- 5: C7-C8-C9-F10 -175°; 16.25

### N#C[C@@H]1CCOC[C@H](C(F)(F)F)C1

- 1: C7-C8-C9-F10 -66°; 0.00
- 2: C7-C8-C9-F10 57°; 3.60
- 3: C7-C8-C9-F10 -180°; 7.95

### N#C[C@@H]1CCOC[C@H](CCO)C1

conformer: shape | ΔE (kJ/mol)
- 1: C7-C8-C9-C10 163°; C8-C9-C10-O11 -60°; C9-C10-O11-H25 -179° | 0.00
- 2: C7-C8-C9-C10 178°; C8-C9-C10-O11 -55°; C9-C10-O11-H25 -178° | 1.48
- 3: C7-C8-C9-C10 148°; C8-C9-C10-O11 58°; C9-C10-O11-H25 178° | 3.95
- 4: C7-C8-C9-C10 56°; C8-C9-C10-O11 55°; C9-C10-O11-H25 177° | 4.61
- 5: C7-C8-C9-C10 174°; C8-C9-C10-O11 79°; C9-C10-O11-H25 179° | 6.67